**Tautomeric equilibria (calculated, gas phase, 298.15 K, from a machine-learned potential, ±2 kJ/mol)**

| tautomer A | tautomer B | ΔH (A to B) (kJ/mol) | ΔG (A to B) (kJ/mol) | B at equilibrium (%) |
| --- | --- | --- | --- | --- |
| CC(=O)OC1C=C(O)N(S)C1 | CC(=O)OC1CC(=O)N(S)C1 | -82 | -84 | >99 |
| C=C(O)OC1CC(=O)N(S)C1 | CC(=O)OC1CC(=O)N(S)C1 | -107 | -110 | >99 |
| C=C(O)OC1C=C(O)N(S)C1 | CC(=O)OC1CC(=O)N(S)C1 | -193 | -198 | >99 |